Computed electron affinities of radicals (isolated molecules, 298.15 K, ±1.8 kJ/mol):

radical	anion	electron affinity (kJ/mol)
[C]#CCSCBr	[C-]#CCSCBr	336
[C]#CCSCC	[C-]#CCSCC	312
[C]#CCSCC#N	[C-]#CCSCC#N	350
C#CCS[CH]C#N	C#CCS[CH-]C#N	198
[C]#CCSCC(=O)O	[C-]#CCSCC(=O)O	345
C#CCS[CH]C(=O)O	C#CCS[CH-]C(=O)O	210
C#CCSCC([O])=O	C#CCSCC(=O)[O-]	355